Electron affinities of radicals, computed (gas phase, 298.15 K, machine-learned potential, ±2 kJ/mol)

radical: anion; electron affinity (kJ/mol)
- [NH]c1ccc(S)cc1N: [NH-]c1ccc(S)cc1N; 164.7
- Nc1ccc([S])cc1N: Nc1ccc([S-])cc1N; 194.5
- [NH]c1cc(S)ccc1N: [NH-]c1cc(S)ccc1N; 166.2